Conformers, computed (isolated molecules, atoms numbered as in the SMILES, hydrogens last, machine-learned potential, ±0.4 kJ/mol)

**NS(=O)(=O)c1nc(/C=N\c2ccc(/C=N/O)o2)cs1**

conformer: shape | energy above the lowest (kJ/mol)
- 1: H20-N1-S2-O3 -179°; N1-S2-C5-N6 -26°; N6-C7-C8-N9 68°; C8-N9-C10-C11 175°; C12-C13-C14-N15 165°; hydrogen bond N1-H···N15 2.16 Å; hydrogen bond O16-H···O3 1.99 Å | 0.00
- 2: H20-N1-S2-O3 -42°; N1-S2-C5-N6 26°; N6-C7-C8-N9 -26°; C8-N9-C10-C11 129°; C12-C13-C14-N15 -39°; hydrogen bond N1-H···N15 2.12 Å | 19.19
- 3: H20-N1-S2-O3 179°; N1-S2-C5-N6 5°; N6-C7-C8-N9 169°; C8-N9-C10-C11 139°; C12-C13-C14-N15 -5° | 29.94

**NS(=O)(=O)c1nc(/C=N\c2ccc(/C=N\O)o2)cs1**

- 1: H20-N1-S2-O3 -44°; N1-S2-C5-N6 48°; N6-C7-C8-N9 -20°; C8-N9-C10-C11 127°; C12-C13-C14-N15 -16° | 0.00
- 2: H20-N1-S2-O3 -173°; N1-S2-C5-N6 -14°; N6-C7-C8-N9 44°; C8-N9-C10-C11 -174°; C12-C13-C14-N15 168°; hydrogen bond N1-H···O16 2.20 Å; hydrogen bond O16-H···O4 2.25 Å | 2.73
- 3: H20-N1-S2-O3 -49°; N1-S2-C5-N6 -3°; N6-C7-C8-N9 172°; C8-N9-C10-C11 127°; C12-C13-C14-N15 -3° | 11.55

**NS(=O)(=O)c1nc(CO)cs1**

- 1: H12-N1-S2-O3 -178°; N1-S2-C5-N6 54°; N6-C7-C8-O9 -54°; C7-C8-O9-H16 55° | 0.00
- 2: H12-N1-S2-O3 -180°; N1-S2-C5-N6 48°; N6-C7-C8-O9 -178°; C7-C8-O9-H16 -175° | 0.11
- 3: H12-N1-S2-O3 -130°; N1-S2-C5-N6 71°; N6-C7-C8-O9 58°; C7-C8-O9-H16 -52° | 3.77
- 4: H12-N1-S2-O3 1°; N1-S2-C5-N6 -177°; N6-C7-C8-O9 54°; C7-C8-O9-H16 -51° | 7.99

**NS(=O)(=O)c1nc(F)ns1**

- 1: H11-N1-S2-O3 -179°; N1-S2-C5-N6 51° | 0.00
- 2: H11-N1-S2-O3 140°; N1-S2-C5-N6 60° | 3.29
- 3: H11-N1-S2-O3 -45°; N1-S2-C5-N6 0° | 3.72

**NS(=O)(=O)c1nc(OC(F)(F)F)co1**

- 1: H15-N1-S2-O3 -179°; N1-S2-C5-N6 6°; N6-C7-O8-C9 180°; C7-O8-C9-F10 -61° | 0.00
- 2: H15-N1-S2-O3 179°; N1-S2-C5-N6 -4°; N6-C7-O8-C9 45°; C7-O8-C9-F10 165° | 0.88
- 3: H15-N1-S2-O3 -179°; N1-S2-C5-N6 0°; N6-C7-O8-C9 -2°; C7-O8-C9-F10 -60° | 2.10
- 4: H15-N1-S2-O3 -2°; N1-S2-C5-N6 -97°; N6-C7-O8-C9 53°; C7-O8-C9-F10 166° | 7.82
- 5: H15-N1-S2-O3 178°; N1-S2-C5-N6 -180°; N6-C7-O8-C9 -179°; C7-O8-C9-F10 60° | 12.20

**NS(=O)(=O)c1nc(OC(F)(F)F)nnc1OC(F)(F)F**

- 1: H21-N1-S2-O3 -180°; N1-S2-C5-N6 0°; N6-C7-O8-C9 -180°; C7-O8-C9-F10 62°; N14-C15-O16-C17 0° | 0.00
- 2: H21-N1-S2-O3 180°; N1-S2-C5-N6 0°; N6-C7-O8-C9 0°; C7-O8-C9-F10 61°; N14-C15-O16-C17 0° | 1.67
- 3: H21-N1-S2-O3 -130°; N1-S2-C5-N6 -125°; N6-C7-O8-C9 178°; C7-O8-C9-F10 -179°; N14-C15-O16-C17 -2° | 5.82
- 4: H21-N1-S2-O3 142°; N1-S2-C5-N6 -125°; N6-C7-O8-C9 2°; C7-O8-C9-F10 -62°; N14-C15-O16-C17 -3° | 7.05